## Bond dissociation enthalpies (computed, isolated molecules, 298.15 K, machine-learned potential, ±0.4 kcal/mol)

### OCCCC(O)O

bond,radicals formed,bond dissociation enthalpy (kcal/mol)
C-C,[CH2]O + [CH2]CC(O)O,88.6
C-C,[CH2]CO + [CH2]C(O)O,93.4
C-C,[CH2]CCO + O[CH]O,93.9
C-H,O[CH]CCC(O)O + [H],95.1
C-H,OCCC[C](O)O + [H],96.7
C-O,[OH] + [CH2]CCC(O)O,96.9
C-H,OC[CH]CC(O)O + [H],98.7
C-H,OCC[CH]C(O)O + [H],99.1
C-O,O[CH]CCCO + [OH],101.7
O-H,[O]C(O)CCCO + [H],106.7
O-H,[O]CCCC(O)O + [H],106.7

### Oc1cc(O)[nH]n1

bond,radicals formed,bond dissociation enthalpy (kcal/mol)
O-H,[O]c1cc(O)n[nH]1 + [H],75.9
O-H,[O]c1cc(O)[nH]n1 + [H],86.3
N-H,OC1=CC(O)=N[N]1 + [H],89.6
C-O,Oc1c[c][nH]n1 + [OH],116.2
C-O,[OH] + Oc1c[c]n[nH]1,117.4
C-H,Oc1[c]c(O)[nH]n1 + [H],122.2

### O=[N+]([O-])N1C=CNC=C1

bond,radicals formed,bond dissociation enthalpy (kcal/mol)
N-N,O=[N+][O-] + C1=CNC=C[N]1,14.1
N-H,O=[N+]([O-])N1C=C[N]C=C1 + [H],68.2
C-H,O=[N+]([O-])N1C=[C]NC=C1 + [H],107.5
C-H,O=[N+]([O-])N1[C]=CNC=C1 + [H],108.4

### C=C(C)CC(=S)OC

bond,radicals formed,bond dissociation enthalpy (kcal/mol)
C-O,C=C(C)CC([O])=S + [CH3],61.2
C-C,[CH2]C(=C)C + CO[C]=S,76.2
C-H,C=C(C)[CH]C(=S)OC + [H],81.8
C-C,C=[C]C + [CH2]C(=S)OC,87.5
C-H,[CH2]C(=C)CC(=S)OC + [H],88.6
C-O,C=C(C)C[C]=S + C[O],95.1
C-H,[CH2]OC(=S)CC(=C)C + [H],99.3
C-C,C=[C]CC(=S)OC + [CH3],100.2
C-H,[CH]=C(C)CC(=S)OC + [H],112.1